**Enthalpies of homolysis of COc1cc(C(N)=O)[nH]n1, computed (gas phase, 298.15 K, machine-learned potential, ±2 kJ/mol)**

| bond | radicals formed | enthalpy of homolysis (kJ/mol) |
| --- | --- | --- |
| C-O | [CH3] + NC(=O)c1cc([O])n[nH]1 | 275.8 |
| N-H | COC1=N[N]C(C(N)=O)=C1 + [H] | 406.0 |
| C-H | [CH2]Oc1cc(C(N)=O)[nH]n1 + [H] | 413.4 |
| C-N | COc1cc([C]=O)[nH]n1 + [NH2] | 423.5 |
| C-O | C[O] + NC(=O)c1c[c]n[nH]1 | 452.9 |
| C-C | COc1c[c][nH]n1 + N[C]=O | 457.7 |
| N-H | COc1cc(C([NH])=O)[nH]n1 + [H] | 470.8 |
| C-H | COc1[c]c(C(N)=O)[nH]n1 + [H] | 507.2 |